# Heats of reaction (computed, gas phase, 298.15 K, ±3 kJ/mol)

reaction: ΔH (kJ/mol) | ΔG (kJ/mol)
C=COCC(=C)C(=O)O + BrBr = C=C(COC(Br)CBr)C(=O)O: -114 | -66
C=COCC(=C)C(=O)O + O = C=COCC(C)(O)C(=O)O: -54 | -6
C=COCC(=C)C(C)=O + C#N = C=COCC(=C)C(C)(O)C#N: -33 | 17
C=COCC(=C)C(C)=O + CN = C=COCC(=C)C(C)=NC + O: -4 | 1
C=COCC(=C)C(C)C + Br = C=C(COCCBr)C(C)C: -51 | -9
C=COCC(=C)C(C)C + Br = C=C(COC(C)Br)C(C)C: -83 | -37